Conformers of C1CC[C@H]2SCS[C@@H]2C1 (calculated, isolated molecules, atoms numbered as in the SMILES, hydrogens last, ±0.1 kcal/mol)

| conformer | shape | ΔE (kcal/mol) |
| --- | --- | --- |
| 1 | S5 on C4 equatorial; S7 on C8 equatorial | 0.00 |
| 2 | differs in other angles | 6.35 |